Bond lengths and angles, computed (isolated molecules, atoms numbered as in the SMILES, hydrogens last)

CC(=O)[C@@H]1OCCC[C@H]1[Si](C)(C)C:

bond      length (Å)
C1-C2     1.501
C2=O3     1.213
C2-C4     1.518
C4-O5     1.421
O5-C6     1.418
C6-C7     1.514
C7-C8     1.524
C8-C9     1.539
C9-Si10   1.904
Si10-C11  1.866
Si10-C12  1.873
Si10-C13  1.868
C9-C4     1.536
C1-H14    1.085
C1-H15    1.090
C1-H16    1.089
C4-H17    1.097
C6-H18    1.098
C6-H19    1.088
C7-H20    1.092
C7-H21    1.092
C8-H22    1.096
C8-H23    1.090
C9-H24    1.098
C11-H25   1.090
C11-H26   1.091
C11-H27   1.092
C12-H28   1.092
C12-H29   1.091
C12-H30   1.090
C13-H31   1.092
C13-H32   1.089
C13-H33   1.092

angle        value (degrees)
C1-C2-O3     122.6
C1-C2-C4     117.5
O3-C2-C4     119.9
C2-C4-O5     106.8
C2-C4-C9     111.9
O5-C4-C9     112.1
C4-O5-C6     111.8
O5-C6-C7     111.0
C6-C7-C8     110.0
C7-C8-C9     111.4
C8-C9-Si10   110.9
C8-C9-C4     108.0
Si10-C9-C4   115.7
C9-Si10-C11  110.2

CC(=O)[C@@H]1OCN[C@@H](C=O)[C@@H]1/C=N/O:

bond     length (Å)
C1-C2    1.500
C2=O3    1.211
C2-C4    1.523
C4-O5    1.414
O5-C6    1.425
C6-N7    1.434
N7-C8    1.459
C8-C9    1.516
C9=O10   1.206
C8-C11   1.531
C11-C12  1.498
C12=N13  1.273
N13-O14  1.401
C11-C4   1.535
C1-H15   1.089
C1-H16   1.085
C1-H17   1.090
C4-H18   1.101
C6-H19   1.096
C6-H20   1.085
N7-H21   1.012
C8-H22   1.093
C9-H23   1.104
C11-H24  1.091
C12-H25  1.086
O14-H26  0.959

angle       value (degrees)
C1-C2-O3    123.1
C1-C2-C4    117.1
O3-C2-C4    119.8
C2-C4-O5    109.2
C2-C4-C11   113.4
O5-C4-C11   111.4
C4-O5-C6    110.1
O5-C6-N7    114.1
C6-N7-C8    111.6
N7-C8-C9    108.2
N7-C8-C11   113.7
C9-C8-C11   112.7
C8-C9-O10   124.7
C8-C11-C12  112.2

CC(=O)[C@@H]1OCN[C@@H](C=O)[C@H]1/C=N/O:

bond     length (Å)
C1-C2    1.504
C2=O3    1.210
C2-C4    1.535
C4-O5    1.417
O5-C6    1.432
C6-N7    1.431
N7-C8    1.457
C8-C9    1.514
C9=O10   1.204
C8-C11   1.531
C11-C12  1.496
C12=N13  1.271
N13-O14  1.399
C11-C4   1.534
C1-H15   1.090
C1-H16   1.089
C1-H17   1.085
C4-H18   1.095
C6-H19   1.096
C6-H20   1.085
N7-H21   1.014
C8-H22   1.096
C9-H23   1.104
C11-H24  1.091
C12-H25  1.089
O14-H26  0.960

angle       value (degrees)
C1-C2-O3    122.7
C1-C2-C4    116.0
O3-C2-C4    121.3
C2-C4-O5    111.1
C2-C4-C11   112.8
O5-C4-C11   112.1
C4-O5-C6    112.0
O5-C6-N7    114.1
C6-N7-C8    110.0
N7-C8-C9    111.1
N7-C8-C11   112.7
C9-C8-C11   112.8
C8-C9-O10   123.0
C8-C11-C12  113.3